Calculated electron affinities of radicals (gas phase, 298.15 K, machine-learned potential, ±0.5 kcal/mol)

radical: anion; electron affinity (kcal/mol)
CCCC(C)CC[NH]: CCCC(C)CC[NH-]; 18.7